Calculated bonds broken and formed (gas phase, 298.15 K, bond dissociation enthalpies in kJ/mol, ±2 kJ/mol)

CCC(C)(C)C[N+](=O)[O-] + Br (hydrogen bromide) -> CC(Br)C(C)(C)C[N+](=O)[O-] + [H][H] (hydrogen); broken C-H in CCC(C)(C)C[N+](=O)[O-] 414.0, Br-H in Br (hydrogen bromide) 364.7; formed C-Br in CC(Br)C(C)(C)C[N+](=O)[O-] 292.0, H-H in [H][H] (hydrogen) 435.4; ΔH 778.7 - 727.4 = 51.3 kJ/mol

C=NC(=O)C[SiH3] + ClCl (chlorine) -> Cl (hydrogen chloride) + C=NC(=O)C([SiH3])Cl; broken H-C in C=NC(=O)C[SiH3] 398.0, Cl-Cl in ClCl (chlorine) 242.0; formed H-Cl in Cl (hydrogen chloride) 431.1, C-Cl in C=NC(=O)C([SiH3])Cl 308.3; ΔH 640.0 - 739.4 = -99.4 kJ/mol